# Calculated dissociation curves (isolated molecules, molecules kept rigid in the shapes that they have in contact, zero with the same shapes far apart, ±0.1 kcal/mol)

## F[SiH2]OCCCl and CSC, Si···S

| distance (Å) | energy (kcal/mol) |
| --- | --- |
| 2.98 | -2.1 |
| 3.18 | -4.2 |
| 3.38 | -4.6 |
| 3.58 | -4.4 |
| 3.78 | -3.8 |
| 4.08 | -2.9 |
| 4.38 | -2.1 |
| 4.88 | -1.2 |
| 5.38 | -0.7 |
| 6.38 | -0.3 |
| 7.38 | -0.1 |
| 9.38 | 0.0 |

## C[S@@](=O)CCN and Clc1ccccc1, H···Cl

| distance (Å) | energy (kcal/mol) |
| --- | --- |
| 2.45 | -4.8 |
| 2.65 | -6.3 |
| 2.85 | -6.7 |
| 3.05 | -6.5 |
| 3.25 | -5.9 |
| 3.55 | -5.0 |
| 3.85 | -4.0 |
| 4.35 | -2.7 |
| 4.85 | -1.8 |
| 5.85 | -0.8 |
| 6.85 | -0.4 |
| 8.85 | -0.1 |

## C[C@@H]([SiH3])CO and COC, Si···O

| distance (Å) | energy (kcal/mol) |
| --- | --- |
| 3.15 | -2.4 |
| 3.35 | -3.8 |
| 3.55 | -4.1 |
| 3.75 | -3.9 |
| 3.95 | -3.5 |
| 4.25 | -2.7 |
| 4.55 | -2.0 |
| 5.05 | -1.2 |
| 5.55 | -0.7 |
| 6.55 | -0.3 |
| 7.55 | -0.1 |
| 9.55 | 0.0 |

## CO[SiH2][S@@](C)=O and c1ccncc1, Si···N

| distance (Å) | energy (kcal/mol) |
| --- | --- |
| 2.11 | -6.9 |
| 2.31 | -11.6 |
| 2.51 | -12.7 |
| 2.71 | -12.0 |
| 2.91 | -10.8 |
| 3.21 | -8.5 |
| 3.51 | -6.4 |
| 4.01 | -4.0 |
| 4.51 | -2.5 |
| 5.51 | -1.1 |
| 6.51 | -0.5 |
| 8.51 | -0.2 |

## NC(N)=O and O=S=O, O···S

| distance (Å) | energy (kcal/mol) |
| --- | --- |
| 2.20 | -4.5 |
| 2.40 | -7.9 |
| 2.60 | -8.8 |
| 2.80 | -8.3 |
| 3.00 | -7.3 |
| 3.30 | -5.7 |
| 3.60 | -4.2 |
| 4.10 | -2.6 |
| 4.60 | -1.6 |
| 5.60 | -0.7 |
| 6.60 | -0.4 |
| 8.60 | -0.2 |

## CCC(C)(O)O and Nc1ccccc1, H···N

| distance (Å) | energy (kcal/mol) |
| --- | --- |
| 1.65 | -3.7 |
| 1.85 | -7.8 |
| 2.05 | -8.7 |
| 2.25 | -8.2 |
| 2.45 | -7.2 |
| 2.75 | -5.5 |
| 3.05 | -4.0 |
| 3.55 | -2.3 |
| 4.05 | -1.4 |
| 5.05 | -0.5 |
| 6.05 | -0.2 |
| 8.05 | -0.1 |